Computed reaction enthalpies from bond strengths (gas phase, 298.15 K, bond dissociation enthalpies in kcal/mol, machine-learned potential, ±0.5 kcal/mol)

C=CCOC=CC(=O)O + S -> C=CCS + O=C(O)C=CO: ΔH -11.0 kcal/mol
  broken: C-O in C=CCOC=CC(=O)O 53.6, S-H in S 90.9
  formed: C-S in C=CCS 60.4, O-H in O=C(O)C=CO 95.1